Relaxed molecules: computed positions (Å); atoms in the order of the SMILES, hydrogens last

C=C[C@@H](OC/C=C/OC(C)=O)C(=O)O:

| atom | x (Å) | y (Å) | z (Å) |
| --- | --- | --- | --- |
| C1 | 0.043 | -3.620 | -0.985 |
| C2 | -0.270 | -3.681 | 0.306 |
| C3 | -0.696 | -2.488 | 1.116 |
| O4 | -0.653 | -1.277 | 0.390 |
| C5 | 0.625 | -0.638 | 0.443 |
| C6 | 0.620 | 0.510 | -0.500 |
| C7 | 0.731 | 1.758 | -0.059 |
| O8 | 0.753 | 2.801 | -0.954 |
| C9 | 0.840 | 4.061 | -0.430 |
| C10 | 0.881 | 5.071 | -1.531 |
| O11 | 0.883 | 4.286 | 0.747 |
| C12 | -2.122 | -2.699 | 1.629 |
| O13 | -2.427 | -3.661 | 2.275 |
| O14 | -2.986 | -1.734 | 1.306 |
| H15 | 0.331 | -4.509 | -1.526 |
| H16 | 0.006 | -2.686 | -1.527 |
| H17 | -0.256 | -4.620 | 0.845 |
| H18 | -0.069 | -2.412 | 2.012 |
| H19 | 0.821 | -0.300 | 1.464 |
| H20 | 1.392 | -1.365 | 0.166 |
| H21 | 0.530 | 0.311 | -1.559 |
| H22 | 0.814 | 2.040 | 0.981 |
| H23 | 0.821 | 6.068 | -1.108 |
| H24 | 0.062 | 4.899 | -2.225 |
| H25 | 1.812 | 4.959 | -2.082 |
| H26 | -2.489 | -1.070 | 0.803 |

N#C/C=C\C=C/c1ccccc1:

| atom | x (Å) | y (Å) | z (Å) |
| --- | --- | --- | --- |
| N1 | -4.261 | -2.478 | -2.124 |
| C2 | -3.732 | -2.049 | -1.186 |
| C3 | -3.080 | -1.526 | -0.028 |
| C4 | -1.828 | -1.029 | -0.070 |
| C5 | -1.006 | -1.008 | -1.260 |
| C6 | 0.219 | -0.453 | -1.354 |
| C7 | 0.927 | 0.321 | -0.327 |
| C8 | 0.285 | 1.274 | 0.470 |
| C9 | 0.993 | 1.986 | 1.431 |
| C10 | 2.353 | 1.761 | 1.609 |
| C11 | 3.008 | 0.831 | 0.808 |
| C12 | 2.302 | 0.126 | -0.158 |
| H13 | -3.641 | -1.552 | 0.894 |
| H14 | -1.405 | -0.658 | 0.853 |
| H15 | -1.400 | -1.526 | -2.126 |
| H16 | 0.761 | -0.607 | -2.280 |
| H17 | -0.764 | 1.484 | 0.310 |
| H18 | 0.484 | 2.726 | 2.033 |
| H19 | 2.902 | 2.316 | 2.355 |
| H20 | 4.067 | 0.658 | 0.932 |
| H21 | 2.815 | -0.594 | -0.783 |

C#C[C@@H]1O[C@@H]1C(C)C:

| atom | x (Å) | y (Å) | z (Å) |
| --- | --- | --- | --- |
| C1 | 0.629 | -3.040 | 0.971 |
| C2 | 1.007 | -2.153 | 0.248 |
| C3 | 1.453 | -1.115 | -0.649 |
| O4 | 2.088 | 0.029 | -0.059 |
| C5 | 0.811 | 0.207 | -0.671 |
| C6 | -0.337 | 0.566 | 0.226 |
| C7 | -1.652 | 0.268 | -0.482 |
| C8 | -0.234 | 2.031 | 0.633 |
| H9 | 0.304 | -3.818 | 1.616 |
| H10 | 1.937 | -1.469 | -1.551 |
| H11 | 0.853 | 0.749 | -1.613 |
| H12 | -0.261 | -0.058 | 1.119 |
| H13 | -2.497 | 0.530 | 0.154 |
| H14 | -1.732 | -0.788 | -0.736 |
| H15 | -1.735 | 0.849 | -1.402 |
| H16 | 0.719 | 2.234 | 1.119 |
| H17 | -1.035 | 2.296 | 1.322 |
| H18 | -0.317 | 2.679 | -0.242 |

C[Si](C)(C)/C=N/OC(=O)CC#N:

| atom | x (Å) | y (Å) | z (Å) |
| --- | --- | --- | --- |
| C1 | 1.453 | -0.928 | 2.320 |
| Si2 | 1.428 | -0.043 | 0.682 |
| C3 | 2.854 | 1.148 | 0.552 |
| C4 | 1.372 | -1.230 | -0.743 |
| C5 | -0.166 | 0.975 | 0.650 |
| N6 | -0.984 | 0.738 | -0.297 |
| O7 | -2.159 | 1.553 | -0.157 |
| C8 | -3.148 | 1.205 | -1.014 |
| O9 | -4.153 | 1.851 | -1.041 |
| C10 | -2.914 | 0.003 | -1.919 |
| C11 | -2.703 | -1.242 | -1.184 |
| N12 | -2.554 | -2.236 | -0.615 |
| H13 | 0.608 | -1.610 | 2.408 |
| H14 | 1.412 | -0.226 | 3.155 |
| H15 | 2.368 | -1.512 | 2.424 |
| H16 | 2.830 | 1.695 | -0.392 |
| H17 | 3.803 | 0.612 | 0.603 |
| H18 | 2.842 | 1.877 | 1.364 |
| H19 | 1.344 | -0.700 | -1.695 |
| H20 | 0.487 | -1.864 | -0.683 |
| H21 | 2.254 | -1.872 | -0.739 |
| H22 | -0.438 | 1.712 | 1.407 |
| H23 | -2.041 | 0.182 | -2.544 |
| H24 | -3.799 | -0.087 | -2.541 |

NC(=O)CC[C@@H](Cl)B(O)O:

| atom | x (Å) | y (Å) | z (Å) |
| --- | --- | --- | --- |
| N1 | -1.439 | 2.159 | -1.166 |
| C2 | -0.766 | 1.124 | -1.737 |
| O3 | 0.122 | 1.292 | -2.550 |
| C4 | -1.186 | -0.257 | -1.280 |
| C5 | -0.071 | -0.914 | -0.470 |
| C6 | 0.353 | -0.122 | 0.762 |
| Cl7 | -1.066 | 0.160 | 1.857 |
| B8 | 1.530 | -0.818 | 1.574 |
| O9 | 1.474 | -1.098 | 2.898 |
| O10 | 2.639 | -1.134 | 0.859 |
| H11 | -2.041 | 2.007 | -0.379 |
| H12 | -1.125 | 3.091 | -1.369 |
| H13 | -1.372 | -0.850 | -2.175 |
| H14 | -2.106 | -0.218 | -0.699 |
| H15 | 0.817 | -1.012 | -1.095 |
| H16 | -0.382 | -1.916 | -0.173 |
| H17 | 0.666 | 0.877 | 0.459 |
| H18 | 0.634 | -0.832 | 3.284 |
| H19 | 3.318 | -1.537 | 1.403 |

C=C/C=C(/COC)C(=O)c1cccs1:

| atom | x (Å) | y (Å) | z (Å) |
| --- | --- | --- | --- |
| C1 | 2.955 | 1.316 | 1.943 |
| C2 | 2.055 | 0.492 | 1.391 |
| C3 | 0.623 | 0.702 | 1.529 |
| C4 | -0.348 | -0.069 | 1.012 |
| C5 | -1.794 | 0.173 | 1.302 |
| O6 | -2.448 | 0.418 | 0.073 |
| C7 | -3.847 | 0.470 | 0.235 |
| C8 | -0.090 | -1.296 | 0.191 |
| O9 | -0.494 | -2.380 | 0.574 |
| C10 | 0.616 | -1.147 | -1.084 |
| C11 | 0.954 | 0.008 | -1.751 |
| C12 | 1.591 | -0.249 | -2.987 |
| C13 | 1.722 | -1.593 | -3.227 |
| S14 | 1.069 | -2.547 | -1.973 |
| H15 | 4.015 | 1.141 | 1.840 |
| H16 | 2.644 | 2.181 | 2.513 |
| H17 | 2.394 | -0.369 | 0.829 |
| H18 | 0.325 | 1.543 | 2.146 |
| H19 | -2.220 | -0.717 | 1.779 |
| H20 | -1.911 | 1.026 | 1.980 |
| H21 | -4.231 | -0.473 | 0.637 |
| H22 | -4.136 | 1.284 | 0.907 |
| H23 | -4.279 | 0.645 | -0.745 |
| H24 | 0.736 | 0.990 | -1.361 |
| H25 | 1.932 | 0.514 | -3.667 |
| H26 | 2.170 | -2.064 | -4.085 |